**Bonds broken and formed, computed (gas phase, 298.15 K, bond dissociation enthalpies in kJ/mol, ±1.9 kJ/mol)**

CC(CS)CC#N + CCl → C + CC(CC#N)C(S)Cl
Broken: H-C in CC(CS)CC#N 397.4, C-Cl in CCl 349.7
Formed: H-C in C 438.0, C-Cl in CC(CC#N)C(S)Cl 321.9
ΔH = 747.1 - 759.9 = -12.8 kJ/mol

O=C(Cl)CF + ClCl → FCCl + O=C(Cl)Cl
Broken: C-C in O=C(Cl)CF 351.3, Cl-Cl in ClCl 242.0
Formed: C-Cl in FCCl 355.1, C-Cl in O=C(Cl)Cl 320.1
ΔH = 593.3 - 675.2 = -81.9 kJ/mol